**Reaction thermochemistry, calculated (isolated molecules, 298.15 K, from a machine-learned potential, ±0.03 eV)**

reaction: reaction enthalpy (eV)
Nc1c[nH]c(C2CC2)n1 + nitric acid, O[N+](=O)[O-] = Nc1nc(C2CC2)[nH]c1[N+](=O)[O-] + water, O: -1.621
Nc1c[nH]c(C2CC2)n1 + chlorine, ClCl = Nc1c[nH]c(C2(Cl)CC2)n1 + hydrogen chloride, Cl: -1.278
Nc1c[nH]c(C2CC2)n1 + hydrogen, [H][H] = CCCc1nc(N)c[nH]1: -1.538
Nc1c[nH]c(C2CC2)n1 + chlorine, ClCl = Nc1c[nH]c(C2CC2Cl)n1 + hydrogen chloride, Cl: -1.234
Nc1c[nH]c(C2CC2)n1 + chlorine, ClCl = Nc1nc(C2CC2)[nH]c1Cl + hydrogen chloride, Cl: -1.165
Nc1c[nH]c(C2CC2)n1 + hydrogen, [H][H] = CC(C)c1nc(N)c[nH]1: -1.579
Nc1c[nH]c(Cl)n1 + chlorine, ClCl = Nc1nc(Cl)[nH]c1Cl + hydrogen chloride, Cl: -1.132
Nc1c[nH]c(Cl)n1 + nitric acid, O[N+](=O)[O-] = Nc1nc(Cl)[nH]c1[N+](=O)[O-] + water, O: -1.494
Nc1c[nH]c(S)n1 + chlorine, ClCl = Nc1nc(S)[nH]c1Cl + hydrogen chloride, Cl: -1.132
Nc1c[nH]c(S)n1 + nitric acid, O[N+](=O)[O-] = Nc1nc(S)[nH]c1[N+](=O)[O-] + water, O: -1.550